One bond to hydrogen stretched or pressed, computed positions (Å) and forces (eV/Å, ±0.009). Atoms in the order of the SMILES, hydrogens last

molecule                    bond    relaxed length (Å)  length (Å)  force on H, away from its neighbour (eV/Å)  energy above the relaxed shape (eV)
COCC[C@@H](CN)[N+](=O)[O-]  C1–H13  1.094               1.423       -4.252                                      0.955

COCC[C@@H](CN)[N+](=O)[O-]

atom x y z Fx Fy Fz
C1 2.528 -1.512 -1.705 -0.074 2.726 -1.777
O2 1.431 -1.354 -0.835 0.475 0.120 -0.501
C3 1.572 -0.212 -0.020 -0.014 0.084 0.142
C4 0.337 -0.085 0.842 0.005 -0.025 0.020
C5 -0.930 0.047 0.020 0.001 0.012 0.010
C6 -2.210 0.103 0.847 -0.004 -0.012 0.012
N7 -2.105 1.029 1.965 0.020 -0.006 -0.023
N8 -0.860 1.301 -0.814 -0.021 -0.022 -0.043
O9 -0.604 2.351 -0.238 0.014 0.024 0.018
O10 -1.087 1.202 -2.009 0.003 -0.005 0.019
H11 3.458 -1.652 -1.146 0.036 0.326 -0.140
H12 2.338 -2.393 -2.311 -0.031 0.220 -0.197
H13 2.672 -0.381 -2.556 -0.380 -3.391 2.538
H14 1.704 0.682 -0.645 0.008 -0.055 -0.046
H15 2.463 -0.303 0.612 -0.010 -0.004 -0.022
H16 0.429 0.766 1.513 0.007 -0.014 -0.017
H17 0.232 -0.980 1.457 -0.017 0.003 0.007
H18 -1.003 -0.749 -0.715 -0.004 0.007 -0.002
H19 -3.044 0.306 0.166 0.000 0.002 -0.006
H20 -2.359 -0.901 1.247 0.004 0.009 -0.003
H21 -2.961 1.021 2.501 -0.014 -0.002 0.011
H22 -1.966 1.973 1.627 -0.002 0.002 0.003